## Conformers of C[C@H]1S[C@@H](C(=O)Nc2cccc(C=O)c2F)C[C@H]1O, computed (isolated molecules, atoms numbered as in the SMILES, hydrogens last, machine-learned potential, ±0.004 eV)

conformer: shape | relative energy (eV)
1: S3-C4-C5-O6 167°; C4-C5-N7-C8 177°; C5-N7-C8-C9 13°; C11-C12-C13-O14 -1°; C17-C18-O19-H33 -50° | 0.000
2: S3-C4-C5-O6 90°; C4-C5-N7-C8 174°; C5-N7-C8-C9 -3°; C11-C12-C13-O14 0°; C17-C18-O19-H33 26°; hydrogen bond O19-H···O6 1.84 Å | 0.003
3: S3-C4-C5-O6 -113°; C4-C5-N7-C8 -178°; C5-N7-C8-C9 -4°; C11-C12-C13-O14 0°; C17-C18-O19-H33 173°; hydrogen bond N7-H···O19 1.90 Å | 0.059
4: S3-C4-C5-O6 92°; C4-C5-N7-C8 173°; C5-N7-C8-C9 3°; C11-C12-C13-O14 179°; C17-C18-O19-H33 24°; hydrogen bond O19-H···O6 1.84 Å | 0.073